Calculated reaction enthalpies from bond strengths (gas phase, 298.15 K, bond dissociation enthalpies in kJ/mol, ±2 kJ/mol)

NC(=O)CCc1cccc(C2CC2)c1 + C → CCC(N)=O + Cc1cccc(C2CC2)c1: ΔH 15.8 kJ/mol
  broken: C-C in NC(=O)CCc1cccc(C2CC2)c1 314.5, C-H in C 438.0
  formed: C-C in CCC(N)=O 362.3, C-H in Cc1cccc(C2CC2)c1 374.4

NC(=O)CCc1cccc(Cl)c1 + S → NS + O=CCCc1cccc(Cl)c1: ΔH 144.0 kJ/mol
  broken: N-C in NC(=O)CCc1cccc(Cl)c1 415.8, S-H in S 380.5
  formed: N-S in NS 278.6, C-H in O=CCCc1cccc(Cl)c1 373.7